Electron affinities of radicals, computed (gas phase, 298.15 K, machine-learned potential, ±0.5 kcal/mol)

| radical | anion | electron affinity (kcal/mol) |
| --- | --- | --- |
| [CH2]C(=O)NCC(C)CC | [CH2-]C(=O)NCC(C)CC | 36.7 |
| [CH2]C(=O)OCC(C)CC | [CH2-]C(=O)OCC(C)CC | 41.3 |
| CCC(C)[CH]S(C)(=O)=O | CCC(C)[CH-]S(C)(=O)=O | 46.8 |
| [CH2]S(=O)(=O)CC(C)CC | [CH2-]S(=O)(=O)CC(C)CC | 51.9 |
| CC(S)[CH]S(C)(=O)=O | CC(S)[CH-]S(C)(=O)=O | 53.8 |
| [CH2]S(=O)(=O)CC(C)S | [CH2-]S(=O)(=O)CC(C)S | 58.5 |
| CCC(C)C[N]C(C)=O | CCC(C)C[N-]C(C)=O | 61.7 |
| CC([S])CS(C)(=O)=O | CC([S-])CS(C)(=O)=O | 64.5 |